Geometry (calculated, isolated molecules, Å, at the energy minimum)

21
C8H7N3O2S
C 0.692 0.158 0.240
C 3.374 1.264 2.439
S -1.295 1.203 -2.846
H -3.125 0.787 -4.236
H 0.380 -1.480 1.644
N 0.286 0.795 -0.831
C -0.819 0.312 -1.427
N -1.535 -0.736 -1.036
H 4.112 0.566 2.050
C -1.833 -2.504 0.509
C -1.079 -1.357 0.061
H 3.531 2.220 1.946
O 1.862 0.640 0.761
H -3.515 0.325 -2.561
H 3.480 1.369 3.512
H -2.511 -0.743 -3.564
C -2.761 0.289 -3.340
C 2.001 0.764 2.125
N -2.416 -3.428 0.888
O 1.128 0.517 2.903
C 0.045 -0.964 0.762
SMILES: CSc1nc(C#N)cc(OC(C)=O)n1